Relaxed molecules: calculated positions (Å); atoms in the order of the SMILES, hydrogens last

NC(=O)[C@@H](O)CC(=O)CB(O)O:

atom	x (Å)	y (Å)	z (Å)
N1	1.917	1.339	-1.161
C2	0.839	1.666	-1.893
O3	0.868	1.885	-3.094
C4	-0.493	1.750	-1.145
O5	-1.455	2.267	-2.024
C6	-0.971	0.390	-0.639
C7	-0.384	-0.091	0.660
O8	0.523	0.510	1.221
C9	-0.971	-1.337	1.255
B10	0.097	-2.312	1.916
O11	-0.210	-3.634	1.968
O12	1.262	-1.860	2.436
H13	2.810	1.290	-1.616
H14	1.831	1.202	-0.168
H15	-0.371	2.422	-0.290
H16	-0.997	2.346	-2.875
H17	-0.816	-0.388	-1.393
H18	-2.054	0.452	-0.504
H19	-1.614	-1.853	0.546
H20	-1.620	-1.003	2.074
H21	0.475	-4.140	2.414
H22	1.334	-0.904	2.308

C=CCc1ccccn1:

atom	x (Å)	y (Å)	z (Å)
C1	-1.434	1.382	2.497
C2	-1.385	1.234	1.174
C3	-1.474	-0.085	0.467
C4	-0.250	-0.347	-0.373
C5	0.958	-0.710	0.225
C6	2.068	-0.926	-0.575
C7	1.940	-0.767	-1.949
C8	0.702	-0.396	-2.453
N9	-0.378	-0.187	-1.693
H10	-1.555	0.528	3.150
H11	-1.362	2.356	2.959
H12	-1.261	2.106	0.541
H13	-1.599	-0.881	1.205
H14	-2.335	-0.096	-0.201
H15	1.015	-0.813	1.300
H16	3.014	-1.214	-0.138
H17	2.775	-0.926	-2.616
H18	0.562	-0.259	-3.518

C=CC[C@@H](O)[C@@H](C)O:

atom	x (Å)	y (Å)	z (Å)
C1	-0.895	-2.654	-1.466
C2	-0.429	-2.113	-0.340
C3	-0.709	-0.711	0.102
C4	0.521	0.172	-0.090
O5	0.891	0.221	-1.464
C6	0.296	1.619	0.315
C7	0.031	1.790	1.793
O8	1.452	2.379	0.011
H9	-0.637	-3.662	-1.756
H10	-1.561	-2.103	-2.117
H11	0.238	-2.695	0.289
H12	-0.991	-0.705	1.156
H13	-1.534	-0.291	-0.477
H14	1.357	-0.221	0.503
H15	0.894	-0.678	-1.805
H16	-0.557	1.994	-0.265
H17	0.017	2.851	2.031
H18	0.822	1.320	2.377
H19	-0.928	1.361	2.080
H20	1.720	2.126	-0.878

N[C@@H]1CC[C@H]1Oc1ccccc1:

atom	x (Å)	y (Å)	z (Å)
N1	0.926	-0.215	3.520
C2	0.489	0.657	2.461
C3	-0.846	1.404	2.640
C4	-1.040	1.323	1.108
C5	-0.053	0.141	1.118
O6	0.928	0.039	0.113
C7	0.528	-0.354	-1.129
C8	-0.787	-0.664	-1.464
C9	-1.086	-1.050	-2.771
C10	-0.094	-1.125	-3.737
C11	1.219	-0.812	-3.388
C12	1.532	-0.430	-2.094
H13	0.254	-0.954	3.679
H14	1.809	-0.651	3.292
H15	1.280	1.375	2.243
H16	-0.816	2.384	3.107
H17	-1.568	0.778	3.165
H18	-2.043	1.156	0.725
H19	-0.592	2.178	0.602
H20	-0.571	-0.816	1.250
H21	-1.575	-0.606	-0.730
H22	-2.110	-1.288	-3.025
H23	-0.336	-1.419	-4.747
H24	2.002	-0.865	-4.131
H25	2.544	-0.184	-1.810

CN(C)COCOCCC#N:

atom	x (Å)	y (Å)	z (Å)
C1	2.445	1.029	-1.819
N2	1.114	1.396	-1.372
C3	0.921	2.835	-1.438
C4	0.866	0.899	-0.042
O5	-0.508	0.967	0.282
C6	-1.279	0.036	-0.426
O7	-1.085	-1.278	0.026
C8	-1.561	-1.478	1.340
C9	-1.342	-2.948	1.655
C10	-1.817	-3.278	2.997
N11	-2.202	-3.517	4.060
H12	3.238	1.464	-1.191
H13	2.592	1.381	-2.838
H14	2.552	-0.054	-1.812
H15	-0.070	3.085	-1.067
H16	1.004	3.167	-2.471
H17	1.666	3.376	-0.836
H18	1.221	-0.132	0.012
H19	1.368	1.496	0.730
H20	-2.316	0.342	-0.279
H21	-1.009	0.034	-1.480
H22	-1.022	-0.848	2.051
H23	-2.625	-1.227	1.401
H24	-0.280	-3.184	1.586
H25	-1.869	-3.563	0.928

Nc1ccc([C@@H]2C[C@@H]2/C=C/S)cc1:

atom	x (Å)	y (Å)	z (Å)
N1	-2.269	3.006	2.038
C2	-1.397	1.985	1.652
C3	-1.871	0.688	1.441
C4	-0.997	-0.334	1.109
C5	0.375	-0.105	0.980
C6	1.290	-1.226	0.628
C7	2.489	-1.005	-0.239
C8	1.315	-1.778	-0.791
C9	0.476	-1.158	-1.827
C10	-0.119	-1.848	-2.803
S11	-1.242	-1.084	-3.924
C12	0.840	1.189	1.200
C13	-0.028	2.222	1.532
H14	-1.948	3.931	1.802
H15	-3.219	2.868	1.737
H16	-2.931	0.486	1.533
H17	-1.384	-1.329	0.932
H18	1.400	-1.983	1.393
H19	3.395	-1.547	-0.018
H20	2.636	-0.011	-0.639
H21	1.437	-2.850	-0.876
H22	0.333	-0.085	-1.773
H23	-0.002	-2.922	-2.882
H24	-0.836	-1.728	-5.025
H25	1.898	1.397	1.114
H26	0.358	3.220	1.703

COC[C@@H](CBr)OC(C)=O:

atom	x (Å)	y (Å)	z (Å)
C1	-1.754	2.631	1.570
O2	-1.675	1.423	0.848
C3	-0.345	0.987	0.713
C4	-0.374	-0.301	-0.078
C5	-1.012	-0.167	-1.442
Br6	-0.054	1.073	-2.595
O7	0.990	-0.724	-0.163
C8	1.194	-2.030	-0.435
C9	2.659	-2.330	-0.523
O10	0.301	-2.823	-0.585
H11	-1.351	2.513	2.580
H12	-1.204	3.428	1.062
H13	-2.803	2.902	1.632
H14	0.109	0.798	1.692
H15	0.261	1.734	0.189
H16	-0.950	-1.053	0.465
H17	-2.016	0.227	-1.337
H18	-1.021	-1.118	-1.962
H19	3.142	-2.070	0.416
H20	3.106	-1.720	-1.306
H21	2.798	-3.382	-0.740

CC#C[C@@H](N)Cc1ccc(N)cc1:

atom	x (Å)	y (Å)	z (Å)
C1	-1.920	-0.981	-3.424
C2	-0.973	-1.417	-2.402
C3	-0.190	-1.773	-1.554
C4	0.787	-2.178	-0.530
N5	2.122	-1.612	-0.731
C6	0.294	-1.830	0.885
C7	0.190	-0.352	1.132
C8	-0.971	0.356	0.817
C9	-1.056	1.728	1.011
C10	0.027	2.438	1.530
N11	-0.033	3.830	1.670
C12	1.192	1.741	1.850
C13	1.265	0.367	1.654
H14	-1.433	-0.331	-4.148
H15	-2.744	-0.430	-2.975
H16	-2.334	-1.835	-3.958
H17	0.891	-3.264	-0.576
H18	2.455	-1.860	-1.654
H19	2.053	-0.601	-0.716
H20	-0.677	-2.304	1.035
H21	1.000	-2.273	1.587
H22	-1.822	-0.176	0.413
H23	-1.967	2.255	0.757
H24	0.590	4.197	2.369
H25	-0.966	4.187	1.795
H26	2.042	2.276	2.254
H27	2.176	-0.158	1.910